Bond dissociation enthalpies (computed, gas phase, 298.15 K, machine-learned potential, ±0.6 kcal/mol)

NCCOC(=S)CC(=O)O:

bond	radicals formed	bond dissociation enthalpy (kcal/mol)
C-O	[CH2]CN + [O]C(=S)CC(=O)O	68.5
C-C	[CH2]C(=S)OCCN + O=[C]O	81.0
C-C	NCCO[C]=S + [CH2]C(=O)O	84.3
C-C	[CH2]N + [CH2]OC(=S)CC(=O)O	84.5
C-N	[NH2] + [CH2]COC(=S)CC(=O)O	88.0
C-H	NCCOC(=S)[CH]C(=O)O + [H]	90.0
C-H	N[CH]COC(=S)CC(=O)O + [H]	90.8
C-O	NCC[O] + O=C(O)C[C]=S	97.9
C-H	NC[CH]OC(=S)CC(=O)O + [H]	100.4
N-H	[NH]CCOC(=S)CC(=O)O + [H]	101.3
C-O	NCCOC(=S)C[C]=O + [OH]	109.0
O-H	NCCOC(=S)CC([O])=O + [H]	110.9

NCCOC(=S)COC(F)(F)F:

bond	radicals formed	bond dissociation enthalpy (kcal/mol)
C-O	[CH2]CN + [O]C(=S)COC(F)(F)F	66.2
C-C	[CH2]N + [CH2]OC(=S)COC(F)(F)F	83.5
C-O	[CH2]C(=S)OCCN + [O]C(F)(F)F	84.0
C-H	NCCOC(=S)[CH]OC(F)(F)F + [H]	85.2
C-C	NCCO[C]=S + [CH2]OC(F)(F)F	86.0
C-N	[NH2] + [CH2]COC(=S)COC(F)(F)F	87.0
C-H	N[CH]COC(=S)COC(F)(F)F + [H]	90.3
C-O	NCC[O] + FC(F)(F)OC[C]=S	94.1
C-H	NC[CH]OC(=S)COC(F)(F)F + [H]	99.9
N-H	[NH]CCOC(=S)COC(F)(F)F + [H]	100.8
C-O	NCCOC(=S)C[O] + F[C](F)F	102.9
C-F	NCCOC(=S)CO[C](F)F + [F]	127.3

NCCOC(=S)COc1ccccc1:

bond	radicals formed	bond dissociation enthalpy (kcal/mol)
C-O	[CH2]C(=S)OCCN + [O]c1ccccc1	53.3
C-O	[CH2]CN + [O]C(=S)COc1ccccc1	64.9
C-H	NCCOC(=S)[CH]Oc1ccccc1 + [H]	81.5
C-C	[CH2]N + [CH2]OC(=S)COc1ccccc1	82.6
C-C	NCCO[C]=S + [CH2]Oc1ccccc1	84.3
C-N	[NH2] + [CH2]COC(=S)COc1ccccc1	86.1
C-H	N[CH]COC(=S)COc1ccccc1 + [H]	88.3
C-O	NCC[O] + S=[C]COc1ccccc1	94.7
C-H	NC[CH]OC(=S)COc1ccccc1 + [H]	97.2
N-H	[NH]CCOC(=S)COc1ccccc1 + [H]	99.1
C-O	NCCOC(=S)C[O] + [c]1ccccc1	100.9
C-H	NCCOC(=S)COc1c[c]ccc1 + [H]	111.2
C-H	NCCOC(=S)COc1[c]cccc1 + [H]	111.3
C-H	NCCOC(=S)COc1cc[c]cc1 + [H]	113.7

NCCOC(=S)Cc1ccc(C(F)(F)F)cc1:

bond	radicals formed	bond dissociation enthalpy (kcal/mol)
C-O	[CH2]CN + [O]C(=S)Cc1ccc(C(F)(F)F)cc1	67.0
C-C	NCCO[C]=S + [CH2]c1ccc(C(F)(F)F)cc1	77.4
C-H	NCCOC(=S)[CH]c1ccc(C(F)(F)F)cc1 + [H]	82.7
C-C	[CH2]N + [CH2]OC(=S)Cc1ccc(C(F)(F)F)cc1	83.7
C-N	[NH2] + [CH2]COC(=S)Cc1ccc(C(F)(F)F)cc1	87.4
C-H	N[CH]COC(=S)Cc1ccc(C(F)(F)F)cc1 + [H]	90.2
C-C	[CH2]C(=S)OCCN + FC(F)(F)c1cc[c]cc1	93.0
C-O	NCC[O] + FC(F)(F)c1ccc(C[C]=S)cc1	97.2
C-H	NC[CH]OC(=S)Cc1ccc(C(F)(F)F)cc1 + [H]	98.3
N-H	[NH]CCOC(=S)Cc1ccc(C(F)(F)F)cc1 + [H]	100.7
C-C	NCCOC(=S)Cc1cc[c]cc1 + F[C](F)F	110.6
C-H	NCCOC(=S)Cc1[c]cc(C(F)(F)F)cc1 + [H]	113.5
C-H	NCCOC(=S)Cc1c[c]c(C(F)(F)F)cc1 + [H]	114.0
C-F	NCCOC(=S)Cc1ccc([C](F)F)cc1 + [F]	119.0

O=C(O)CC(=S)OCc1ccc(Cl)cc1:

bond	radicals formed	bond dissociation enthalpy (kcal/mol)
C-O	[O]C(=S)CC(=O)O + [CH2]c1ccc(Cl)cc1	53.3
C-C	O=[C]O + [CH2]C(=S)OCc1ccc(Cl)cc1	80.3
C-C	[CH2]C(=O)O + S=[C]OCc1ccc(Cl)cc1	83.8
C-H	O=C(O)CC(=S)O[CH]c1ccc(Cl)cc1 + [H]	86.9
C-H	O=C(O)[CH]C(=S)OCc1ccc(Cl)cc1 + [H]	89.8
C-Cl	O=C(O)CC(=S)OCc1cc[c]cc1 + [Cl]	97.0
C-O	O=C(O)C[C]=S + [O]Cc1ccc(Cl)cc1	97.1
C-C	[CH2]OC(=S)CC(=O)O + Clc1cc[c]cc1	103.1
C-O	O=[C]CC(=S)OCc1ccc(Cl)cc1 + [OH]	108.6
O-H	[O]C(=O)CC(=S)OCc1ccc(Cl)cc1 + [H]	110.6
C-H	O=C(O)CC(=S)OCc1[c]cc(Cl)cc1 + [H]	113.1
C-H	O=C(O)CC(=S)OCc1c[c]c(Cl)cc1 + [H]	114.7

O=C(O)CCC(=S)OCC1CC1:

bond	radicals formed	bond dissociation enthalpy (kcal/mol)
C-O	[O]C(=S)CCC(=O)O + [CH2]C1CC1	61.9
C-C	[CH2]C(=O)O + [CH2]C(=S)OCC1CC1	75.8
C-H	O=C(O)C[CH]C(=S)OCC1CC1 + [H]	89.0
C-C	[CH2]CC(=O)O + S=[C]OCC1CC1	89.2
C-C	O=[C]O + [CH2]CC(=S)OCC1CC1	93.6
C-O	O=C(O)CC[C]=S + [O]CC1CC1	95.1
C-H	O=C(O)[CH]CC(=S)OCC1CC1 + [H]	95.3
C-H	O=C(O)CCC(=S)O[CH]C1CC1 + [H]	96.1
C-C	[CH2]OC(=S)CCC(=O)O + [CH]1CC1	99.6
C-H	O=C(O)CCC(=S)OC[C]1CC1 + [H]	107.7
C-H	O=C(O)CCC(=S)OCC1[CH]C1 + [H]	109.2
C-O	O=[C]CCC(=S)OCC1CC1 + [OH]	109.5
O-H	[O]C(=O)CCC(=S)OCC1CC1 + [H]	109.6